# Computed conformers (isolated molecules, atoms numbered as in the SMILES, hydrogens last, ±0.4 kJ/mol)

## O=C(Nc1ccccc1)[C@@]12CC[C@]13COCO[C@@H]3C2

| conformer | shape | energy above the lowest (kJ/mol) |
| --- | --- | --- |
| 1 | O1-C2-N3-C4 -3°; C2-N3-C4-C5 5°; O1-C2-C10-C11 -95°; C12 on C13 equatorial; C10 on C13 axial; C19 on C18 axial | 0.0 |
| 2 | O1-C2-N3-C4 -1°; C2-N3-C4-C5 -6°; O1-C2-C10-C11 -99°; C12 on C13 equatorial; C10 on C13 axial; C19 on C18 axial | 0.1 |
| 3 | O1-C2-N3-C4 0°; C2-N3-C4-C5 0°; O1-C2-C10-C11 -87° | 3.1 |

## O=C(Nc1ccccc1)[C@@]12CCC[C@@H]1CCCN2

| conformer | shape | energy above the lowest (kJ/mol) |
| --- | --- | --- |
| 1 | O1-C2-N3-C4 0°; C2-N3-C4-C5 -178°; O1-C2-C10-C11 -83°; hydrogen bond N3-H···N18 2.07 Å | 0.0 |
| 2 | O1-C2-N3-C4 -4°; C2-N3-C4-C5 -175°; O1-C2-C10-C11 88°; C2 on C10 axial; C11 on C10 equatorial; C13 on C14 axial | 3.2 |
| 3 | O1-C2-N3-C4 3°; C2-N3-C4-C5 173°; O1-C2-C10-C11 -87°; hydrogen bond N3-H···N18 2.11 Å | 10.8 |
| 4 | O1-C2-N3-C4 -3°; C2-N3-C4-C5 -173°; O1-C2-C10-C11 -31°; hydrogen bond N3-H···N18 2.06 Å | 15.1 |
| 5 | O1-C2-N3-C4 1°; C2-N3-C4-C5 -8°; O1-C2-C10-C11 -86°; hydrogen bond N3-H···N18 2.10 Å | 16.3 |

## O=C(Nc1ccccc1)[C@@]12CCC[C@H]1CCCN2

| conformer | shape | energy above the lowest (kJ/mol) |
| --- | --- | --- |
| 1 | O1-C2-N3-C4 -1°; C2-N3-C4-C5 4°; O1-C2-C10-C11 -86°; C2 on C10 axial; C11 on C10 equatorial; C13 on C14 equatorial; hydrogen bond N3-H···N18 2.09 Å | 0.0 |
| 2 | O1-C2-N3-C4 -3°; C2-N3-C4-C5 -177°; O1-C2-C10-C11 -73°; hydrogen bond N3-H···N18 2.03 Å | 15.4 |
| 3 | O1-C2-N3-C4 -1°; C2-N3-C4-C5 179°; O1-C2-C10-C11 84°; C2 on C10 axial; C11 on C10 equatorial; C13 on C14 equatorial | 17.7 |

## O=C(Nc1ccccc1)[C@@]12CSCC[C@H]1CCN2

| conformer | shape | energy above the lowest (kJ/mol) |
| --- | --- | --- |
| 1 | O1-C2-N3-C4 0°; C2-N3-C4-C5 8°; O1-C2-C10-C11 139°; C2 on C10 axial; N18 on C10 equatorial; C16 on C15 equatorial | 0.0 |
| 2 | O1-C2-N3-C4 0°; C2-N3-C4-C5 -5°; O1-C2-C10-C11 -71°; hydrogen bond N3-H···N18 2.00 Å | 11.0 |
| 3 | O1-C2-N3-C4 5°; C2-N3-C4-C5 -16°; O1-C2-C10-C11 -149°; C2 on C10 axial; N18 on C10 equatorial; C16 on C15 equatorial | 11.7 |

## O=C(Nc1ccccc1)[C@@H]1C[C@@H](O)CO[C@@H]1/C=N\c1cn[nH]c1

| conformer | shape | energy above the lowest (kJ/mol) |
| --- | --- | --- |
| 1 | O1-C2-N3-C4 3°; C2-N3-C4-C5 -4°; O1-C2-C10-C11 23°; C11-C12-O13-H34 86°; O15-C16-C17-N18 80°; C2 on C10 equatorial; O13 on C12 axial; C17 on C16 axial | 0.0 |
| 2 | O1-C2-N3-C4 1°; C2-N3-C4-C5 7°; O1-C2-C10-C11 28°; C11-C12-O13-H34 86°; O15-C16-C17-N18 79°; C2 on C10 equatorial; O13 on C12 axial; C17 on C16 axial | 0.1 |
| 3 | O1-C2-N3-C4 7°; C2-N3-C4-C5 -16°; O1-C2-C10-C11 14°; C11-C12-O13-H34 -157°; O15-C16-C17-N18 169°; C2 on C10 axial; O13 on C12 equatorial; C17 on C16 equatorial | 0.5 |
| 4 | O1-C2-N3-C4 3°; C2-N3-C4-C5 179°; O1-C2-C10-C11 22°; C11-C12-O13-H34 -62°; O15-C16-C17-N18 77°; C2 on C10 equatorial; O13 on C12 axial; C17 on C16 axial | 3.8 |
| 5 | O1-C2-N3-C4 -2°; C2-N3-C4-C5 -179°; O1-C2-C10-C11 114°; C11-C12-O13-H34 -172°; O15-C16-C17-N18 175°; C2 on C10 axial; O13 on C12 equatorial; C17 on C16 equatorial | 8.0 |

## O=C(Nc1ccccc1)[C@@H]1C[C@@H]2CC[C@@H]2O1

| conformer | shape | energy above the lowest (kJ/mol) |
| --- | --- | --- |
| 1 | O1-C2-N3-C4 3°; C2-N3-C4-C5 0°; O1-C2-C10-C11 -46°; hydrogen bond N3-H···O16 2.07 Å | 0.0 |
| 2 | O1-C2-N3-C4 4°; C2-N3-C4-C5 -9°; O1-C2-C10-C11 -47°; hydrogen bond N3-H···O16 2.07 Å | 0.1 |
| 3 | O1-C2-N3-C4 0°; C2-N3-C4-C5 3°; O1-C2-C10-C11 -69°; hydrogen bond N3-H···O16 2.04 Å | 5.3 |